## Bond strengths of CN(C)c1cccc2cc(C(N)=O)[nH]c12, calculated (gas phase, 298.15 K, some bonds left out, ±3 kJ/mol)

bond: radicals formed; bond dissociation enthalpy (kJ/mol)
C-N: [CH3] + C[N]c1cccc2cc(C(N)=O)[nH]c12; 274
N-H: CN(C)c1cccc2c1[N]C(C(N)=O)=C2 + [H]; 365
C-H: [CH2]N(C)c1cccc2cc(C(N)=O)[nH]c12 + [H]; 387
C-N: CN(C)c1cccc2cc([C]=O)[nH]c12 + [NH2]; 418
C-C: CN(C)c1cccc2c[c][nH]c12 + N[C]=O; 464
C-H: CN(C)c1c[c]cc2cc(C(N)=O)[nH]c12 + [H]; 471
C-H: CN(C)c1[c]ccc2cc(C(N)=O)[nH]c12 + [H]; 472
C-H: CN(C)c1cc[c]c2cc(C(N)=O)[nH]c12 + [H]; 476
C-H: CN(C)c1cccc2[c]c(C(N)=O)[nH]c12 + [H]; 498